Enthalpies of homolysis, calculated (isolated molecules, 298.15 K, some bonds left out, ±0.5 kcal/mol)

Oc1ccc(S)o1:

bond	radicals formed	enthalpy of homolysis (kcal/mol)
C-O	hydroxyl radical, [OH] + Sc1cc[c]o1	117.0
O-H	[O]c1ccc(S)o1 + hydrogen atom, [H]	64.4
C-H	Oc1[c]cc(S)o1 + hydrogen atom, [H]	120.7
C-H	Oc1c[c]c(S)o1 + hydrogen atom, [H]	120.0
S-H	Oc1ccc([S])o1 + hydrogen atom, [H]	67.9

C=Cc1oc(N)cc1O:

bond	radicals formed	enthalpy of homolysis (kcal/mol)
C-C	vinyl radical, [CH]=C + Nc1cc(O)[c]o1	119.6
C-N	C=Cc1o[c]cc1O + amino radical, [NH2]	111.9
C-O	C=Cc1[c]cc(N)o1 + hydroxyl radical, [OH]	113.9
C-H	[CH]=Cc1oc(N)cc1O + hydrogen atom, [H]	112.9
C-H	C=[C]c1oc(N)cc1O + hydrogen atom, [H]	101.6
N-H	C=Cc1oc([NH])cc1O + hydrogen atom, [H]	73.0
C-H	C=Cc1oc(N)[c]c1O + hydrogen atom, [H]	110.6
O-H	C=Cc1oc(N)cc1[O] + hydrogen atom, [H]	69.5

CCc1cc(N)c(O)o1:

bond	radicals formed	enthalpy of homolysis (kcal/mol)
C-C	methyl radical, [CH3] + [CH2]c1cc(N)c(O)o1	72.6
C-C	ethyl radical, [CH2]C + Nc1c[c]oc1O	111.8
C-N	CCc1c[c]c(O)o1 + amino radical, [NH2]	108.6
C-O	CCc1cc(N)[c]o1 + hydroxyl radical, [OH]	118.3
C-H	[CH2]Cc1cc(N)c(O)o1 + hydrogen atom, [H]	102.6
C-H	C[CH]c1cc(N)c(O)o1 + hydrogen atom, [H]	82.9
C-H	CCc1[c]c(N)c(O)o1 + hydrogen atom, [H]	119.4
N-H	CCc1cc([NH])c(O)o1 + hydrogen atom, [H]	80.3
O-H	CCc1cc(N)c([O])o1 + hydrogen atom, [H]	56.8